Bonds broken and formed, computed (gas phase, 298.15 K, bond dissociation enthalpies in kJ/mol, ±2 kJ/mol)

CCc1ccc2nc(C(N)=O)[nH]c2c1 + Br (hydrogen bromide) → CC(Br)c1ccc2nc(C(N)=O)[nH]c2c1 + [H][H] (hydrogen); broken C-H in CCc1ccc2nc(C(N)=O)[nH]c2c1 362, Br-H in Br (hydrogen bromide) 365; formed C-Br in CC(Br)c1ccc2nc(C(N)=O)[nH]c2c1 242, H-H in [H][H] (hydrogen) 435; ΔH 727 - 677 = 50 kJ/mol

CC(C)(C)C=C=CO + [H][H] (hydrogen) → O (water) + C=C=CC(C)(C)C; broken O-C in CC(C)(C)C=C=CO 354, H-H in [H][H] (hydrogen) 435; formed O-H in O (water) 496, C-H in C=C=CC(C)(C)C 378; ΔH 789 - 874 = -85 kJ/mol

COC(=O)c1nc(C=NO)cs1 + ClCl (chlorine) → O=C(OCCl)c1nc(C=NO)cs1 + Cl (hydrogen chloride); broken C-H in COC(=O)c1nc(C=NO)cs1 416, Cl-Cl in ClCl (chlorine) 242; formed C-Cl in O=C(OCCl)c1nc(C=NO)cs1 342, H-Cl in Cl (hydrogen chloride) 431; ΔH 658 - 773 = -115 kJ/mol